Vibrations (calculated, isolated molecules, harmonic):

**CC(C)[C@@H]1CS[C@@H](C=O)[C@@H]1S(C)(=O)=O, C9H16O3S2**

Harmonic vibrations (cm^-1): 54, 58, 98, 104, 110, 144, 176, 198, 216, 229, 232, 247, 274, 286, 316, 335, 352, 379, 432, 464, 477, 498, 543, 604, 681, 694, 759, 772, 810, 861, 899, 933, 940, 949, 972, 976, 980, 1010, 1034, 1050, 1110, 1128, 1155, 1178, 1179, 1201, 1207, 1232, 1260, 1289, 1312, 1334, 1350, 1360, 1368, 1376, 1402, 1409, 1411, 1426, 1462, 1463, 1492, 1497, 1502, 1514, 1521, 1767, 2965, 3016, 3030, 3033, 3050, 3064, 3077, 3082, 3085, 3102, 3108, 3115, 3123, 3147, 3166, 3188
Zero-point energy: 155.0 kcal/mol
Entropy at 298.15 K (vibrations below 60 cm^-1 counted as 60): 515.8 J/(mol K)
Rotational constants (GHz): 0.586, 0.557, 0.433

**C[C@@H]1C[C@@H](CP(C)C)[C@@H](C#Cc2nnon2)C1, C12H18N3OP**

Harmonic vibrations (cm^-1): 6, 20, 27, 30, 49, 75, 102, 126, 135, 189, 197, 204, 215, 246, 265, 277, 296, 338, 351, 399, 428, 442, 489, 516, 570, 628, 655, 669, 681, 702, 729, 747, 748, 794, 821, 837, 860, 884, 890, 920, 941, 944, 948, 965, 976, 1027, 1030, 1046, 1085, 1091, 1100, 1141, 1160, 1167, 1212, 1229, 1242, 1255, 1286, 1303, 1316, 1322, 1327, 1332, 1351, 1375, 1378, 1393, 1415, 1456, 1467, 1470, 1472, 1477, 1482, 1493, 1499, 1504, 1508, 1563, 2311, 3007, 3016, 3021, 3024, 3025, 3037, 3043, 3053, 3065, 3076, 3092, 3100, 3109, 3110, 3111, 3113, 3123, 3127
Zero-point energy: 179.9 kcal/mol
Entropy at 298.15 K (vibrations below 60 cm^-1 counted as 60): 582.6 J/(mol K)
Rotational constants (GHz): 0.454, 0.248, 0.176